Computed conformers of NC(=O)[C@@H]1C[C@@H](S)[C@H]2Oc3[nH]ccc3[C@@H]2[C@H]1/N=C\c1ccco1 (gas phase, atoms numbered as in the SMILES, hydrogens last, from a machine-learned potential, ±0.004 eV)

conformer  shape                                                                                                                                                                                                                                       energy above the lowest (eV)
1          H24-N1-C2-O3 159°; N1-C2-C4-C5 -154°; C5-C6-S7-H30 170°; C15-C16-N17-C18 -91°; N17-C18-C19-C20 177°; C2 on C4 equatorial; S7 on C6 axial; O9 on C8 equatorial; C14 on C15 equatorial; N17 on C16 equatorial                                 0.000
2          H24-N1-C2-O3 13°; N1-C2-C4-C5 -154°; C5-C6-S7-H30 46°; C15-C16-N17-C18 -91°; N17-C18-C19-C20 176°; C2 on C4 equatorial; S7 on C6 axial; O9 on C8 equatorial; C14 on C15 equatorial; N17 on C16 equatorial; hydrogen bond N1-H···N17 2.30 Å  0.067
3          H24-N1-C2-O3 10°; N1-C2-C4-C5 -137°; C5-C6-S7-H30 -60°; C15-C16-N17-C18 -126°; N17-C18-C19-C20 -29°; C2 on C4 equatorial; S7 on C6 axial; O9 on C8 equatorial; C14 on C15 equatorial; N17 on C16 equatorial                                 0.078
4          H24-N1-C2-O3 -169°; N1-C2-C4-C5 94°; C5-C6-S7-H30 170°; C15-C16-N17-C18 -117°; N17-C18-C19-C20 174°; C2 on C4 equatorial; S7 on C6 axial; O9 on C8 equatorial; C14 on C15 equatorial; N17 on C16 equatorial                                 0.162
5          H24-N1-C2-O3 -170°; N1-C2-C4-C5 97°; C5-C6-S7-H30 170°; C15-C16-N17-C18 -114°; N17-C18-C19-C20 172°; C2 on C4 equatorial; S7 on C6 axial; O9 on C8 equatorial; C14 on C15 equatorial; N17 on C16 equatorial                                 0.162